Conformers, calculated (isolated molecules, atoms numbered as in the SMILES, hydrogens last, ±0.004 eV):

**C=CC(=C)c1ccc(F)cc1**

conformer: shape | ΔE (eV)
1: C1-C2-C3-C4 180°; C2-C3-C5-C6 90° | 0.000
2: C1-C2-C3-C4 40°; C2-C3-C5-C6 33° | 0.031

**COc1oc(SC)cc1S**

1: C1-O2-C3-O4 -2°; O4-C5-S6-C7 -77°; C8-C9-S10-H18 90° | 0.000
2: C1-O2-C3-O4 11°; O4-C5-S6-C7 79°; C8-C9-S10-H18 -89° | 0.001
3: C1-O2-C3-O4 165°; O4-C5-S6-C7 74°; C8-C9-S10-H18 84° | 0.039
4: C1-O2-C3-O4 179°; O4-C5-S6-C7 -75°; C8-C9-S10-H18 -83° | 0.039

**C=CO[C@@H](/C=C/P(C)C)P(C)C**

1: C1-C2-O3-C4 -6°; C2-O3-C4-C5 80°; O3-C4-C5-C6 11°; C5-C6-P7-C8 -128°; O3-C4-P10-C11 52° | 0.000
2: C1-C2-O3-C4 5°; C2-O3-C4-C5 131°; O3-C4-C5-C6 4°; C5-C6-P7-C8 130°; O3-C4-P10-C11 -52° | 0.086
3: C1-C2-O3-C4 -173°; C2-O3-C4-C5 72°; O3-C4-C5-C6 16°; C5-C6-P7-C8 -128°; O3-C4-P10-C11 -168° | 0.108